Calculated electron affinities of radicals (gas phase, 298.15 K, machine-learned potential, ±0.5 kcal/mol)

radical: anion; electron affinity (kcal/mol)
- CCN1CCC(Cc2ccccc2)[CH]C1=O: CCN1CCC(Cc2ccccc2)[CH-]C1=O; 35.4
- CCNS(=O)(=O)[CH]CN: CCNS(=O)(=O)[CH-]CN; 49.2
- [CH2]C(=O)Oc1coc(SC)n1: [CH2-]C(=O)Oc1coc(SC)n1; 52.5
- CC[N]S(=O)(=O)CCN: CC[N-]S(=O)(=O)CCN; 70.1
- O=C1[CH]C([N+](=O)[O-])CN1C(F)(F)F: O=C1[CH-]C([N+](=O)[O-])CN1C(F)(F)F; 71.1